**Computed conformers (isolated molecules, atoms numbered as in the SMILES, hydrogens last, from a machine-learned potential, ±0.004 eV)**

C/C=C\[C@H](C=O)B(O)O:

{"conformer": "1", "shape": "C2-C3-C4-C5 61°; C3-C4-C5-O6 -166°; C3-C4-B7-O8 -29°; C4-B7-O8-H17 -178°; C4-B7-O9-H18 -3°; hydrogen bond O9-H···O6 1.89 Å", "relative_energy_ev": 0.000}
{"conformer": "2", "shape": "C2-C3-C4-C5 -141°; C3-C4-C5-O6 -75°; C3-C4-B7-O8 -90°; C4-B7-O8-H17 177°; C4-B7-O9-H18 5°; hydrogen bond O9-H···O6 1.98 Å", "relative_energy_ev": 0.005}
{"conformer": "3", "shape": "C2-C3-C4-C5 -158°; C3-C4-C5-O6 -13°; C3-C4-B7-O8 175°; C4-B7-O8-H17 180°; C4-B7-O9-H18 1°", "relative_energy_ev": 0.043}

CP(C)CC(=O)C(=O)CCCl:

{"conformer": "1", "shape": "C1-P2-C4-C5 -53°; P2-C4-C5-O6 -85°; C4-C5-C7-O8 2°; C5-C7-C9-C10 66°; C7-C9-C10-Cl11 61°", "relative_energy_ev": 0.000}
{"conformer": "2", "shape": "C1-P2-C4-C5 81°; P2-C4-C5-O6 -92°; C4-C5-C7-O8 19°; C5-C7-C9-C10 -179°; C7-C9-C10-Cl11 -179°", "relative_energy_ev": 0.019}
{"conformer": "3", "shape": "C1-P2-C4-C5 81°; P2-C4-C5-O6 -89°; C4-C5-C7-O8 9°; C5-C7-C9-C10 -163°; C7-C9-C10-Cl11 72°", "relative_energy_ev": 0.029}
{"conformer": "4", "shape": "C1-P2-C4-C5 -171°; P2-C4-C5-O6 -86°; C4-C5-C7-O8 14°; C5-C7-C9-C10 159°; C7-C9-C10-Cl11 -70°", "relative_energy_ev": 0.041}
{"conformer": "5", "shape": "C1-P2-C4-C5 69°; P2-C4-C5-O6 81°; C4-C5-C7-O8 -5°; C5-C7-C9-C10 180°; C7-C9-C10-Cl11 180°", "relative_energy_ev": 0.065}

COc1cc([C@H](C)C(N)=O)sc1C:

{"conformer": "1", "shape": "C1-O2-C3-C4 2°; C4-C5-C6-C7 -147°; C5-C6-C8-N9 12°; C6-C8-N9-H22 178°", "relative_energy_ev": 0.000}
{"conformer": "2", "shape": "C1-O2-C3-C4 4°; C4-C5-C6-C7 -145°; C5-C6-C8-N9 7°; C6-C8-N9-H22 178°", "relative_energy_ev": 0.002}
{"conformer": "3", "shape": "C1-O2-C3-C4 5°; C4-C5-C6-C7 55°; C5-C6-C8-N9 -62°; C6-C8-N9-H22 170°", "relative_energy_ev": 0.003}